One bond to hydrogen stretched or pressed, computed positions (Å) and forces (kcal/mol/Å, ±0.2). Atoms in the order of the SMILES, hydrogens last

| molecule | bond | relaxed length (Å) | length (Å) | force on H, away from its neighbour (kcal/mol/Å) | energy above the relaxed shape (kcal/mol) |
| --- | --- | --- | --- | --- | --- |
| CS(=O)(=O)[C@@H]1CC[C@H](CC#N)C1=O | C1–H14 | 1.087 | 1.195 | -62.7 | 3.8 |
| C/C(=C\c1ccc(C#N)cc1)CF | C1–H15 | 1.091 | 0.961 | 145.3 | 8.3 |
| N#C[C@@](N)(C[C@@H]1CO1)c1ccc(F)cc1 | C6–H20 | 1.085 | 0.954 | 151.2 | 8.7 |
| NC[C@@H]1CC[C@H](B(O)O)C1=O | C2–H14 | 1.094 | 1.007 | 82.8 | 3.3 |
| O=C(CBr)C(=O)Cc1ccc(C(F)(F)F)cc1 | C16–H24 | 1.080 | 0.951 | 154.6 | 8.8 |
| OB(O)c1cccc(/C=C/c2ccc(Cl)cc2)c1 | C13–H27 | 1.081 | 1.191 | -65.6 | 4.0 |
| CO/C=N/CCF | C1–H8 | 1.083 | 1.192 | -63.0 | 3.8 |

## CS(=O)(=O)[C@@H]1CC[C@H](CC#N)C1=O

24
positions, forces
C 1.853 -2.442 -0.947 15.9 -36.2 41.4
S 0.182 -1.960 -0.664 0.6 -1.6 2.3
O -0.221 -1.070 -1.718 0.4 0.0 -0.3
O -0.595 -3.129 -0.383 -0.5 0.2 -0.3
C 0.279 -0.983 0.841 0.0 -0.3 -0.1
C -1.129 -0.631 1.330 -0.3 -0.4 -0.2
C -1.492 0.659 0.582 0.1 0.9 0.6
C -0.175 1.431 0.486 0.4 -0.5 -0.5
C -0.027 2.351 -0.722 -1.0 0.0 0.0
C -0.999 3.442 -0.670 0.9 -1.0 -0.2
N -1.782 4.289 -0.595 -0.7 0.7 0.1
C 0.909 0.362 0.483 -1.5 0.5 0.0
O 2.073 0.541 0.232 1.2 0.1 -0.2
H 2.189 -3.194 -0.081 -17.7 39.5 -45.4
H 1.851 -2.948 -1.910 0.5 -1.4 1.0
H 2.478 -1.554 -0.972 0.9 -0.6 1.5
H 0.886 -1.549 1.545 0.0 -0.1 0.0
H -1.081 -0.450 2.404 0.0 0.1 0.2
H -1.837 -1.439 1.159 0.1 0.1 0.1
H -2.268 1.227 1.090 0.2 -0.2 -0.2
H -1.844 0.418 -0.420 -0.2 -0.1 -0.4
H -0.016 2.010 1.401 0.0 0.2 0.5
H -0.184 1.778 -1.637 0.1 0.1 0.1
H 0.978 2.769 -0.755 0.6 0.1 0.0

## C/C(=C\c1ccc(C#N)cc1)CF

23
positions, forces
C -1.249 -0.294 2.155 99.1 -61.3 -73.8
C -1.800 -0.702 0.822 2.3 -1.1 -0.9
C -1.190 -0.562 -0.364 -0.2 -0.4 -0.8
C 0.147 -0.009 -0.625 -0.4 0.1 -0.4
C 0.342 0.784 -1.762 0.9 0.4 0.1
C 1.584 1.324 -2.055 -0.8 -0.8 0.9
C 2.666 1.059 -1.214 0.0 0.6 -0.6
C 3.955 1.612 -1.511 0.2 -0.1 0.1
N 4.996 2.060 -1.750 -0.2 -0.1 0.0
C 2.496 0.247 -0.093 0.0 -0.6 0.6
C 1.246 -0.283 0.194 0.8 0.2 -0.2
C -3.181 -1.275 0.857 0.1 0.5 0.1
F -3.200 -2.394 1.686 -0.1 -0.1 0.1
H -0.412 0.391 2.060 1.4 -1.0 -1.1
H -1.938 0.131 2.672 -104.4 64.3 78.0
H -0.924 -1.167 2.722 2.1 -1.0 -1.5
H -1.744 -0.857 -1.250 0.1 0.1 -0.1
H -0.495 0.987 -2.416 -0.3 0.0 -0.1
H 1.722 1.944 -2.928 0.1 0.4 -0.5
H 3.344 0.027 0.541 -0.4 0.1 -0.2
H 1.131 -0.938 1.044 0.0 -0.1 0.2
H -3.513 -1.585 -0.132 -0.1 0.0 0.1
H -3.891 -0.562 1.278 -0.3 0.0 0.0

## N#C[C@@](N)(C[C@@H]1CO1)c1ccc(F)cc1

26
positions, forces
N 2.195 2.102 -0.928 -0.4 -0.9 0.2
C 1.683 1.082 -0.736 0.4 0.9 -0.4
C 1.085 -0.255 -0.496 0.6 -0.5 -0.3
N 1.699 -1.269 -1.350 -0.1 0.3 -0.2
C 1.368 -0.649 0.965 2.3 0.0 0.2
C 0.757 0.284 1.970 146.0 -8.2 -3.5
C 1.506 1.423 2.497 1.0 -1.2 0.5
O 1.333 0.233 3.274 1.3 1.2 2.0
C -0.413 -0.215 -0.765 -0.3 0.6 0.2
C -1.107 -1.424 -0.827 0.4 -0.2 0.3
C -2.482 -1.442 -1.012 -0.3 0.5 -0.2
C -3.149 -0.235 -1.135 -0.7 -0.1 -0.1
F -4.478 -0.247 -1.315 0.4 0.0 0.0
C -2.493 0.979 -1.083 0.0 0.0 0.0
C -1.113 0.981 -0.897 0.3 -0.2 0.2
H 1.557 -1.038 -2.326 0.0 0.0 0.3
H 2.698 -1.303 -1.188 -0.2 0.0 0.0
H 0.978 -1.658 1.101 -0.2 0.1 0.0
H 2.446 -0.680 1.129 0.3 -0.2 -0.3
H -0.196 0.335 1.971 -151.0 8.3 1.2
H 2.514 1.595 2.142 0.1 0.2 0.1
H 0.973 2.289 2.865 0.1 -0.1 -0.1
H -0.563 -2.353 -0.741 0.2 -0.2 0.0
H -3.035 -2.367 -1.064 -0.1 -0.2 0.0
H -3.050 1.897 -1.192 0.0 -0.1 0.0
H -0.588 1.926 -0.860 0.0 0.0 0.0

## NC[C@@H]1CC[C@H](B(O)O)C1=O

23
positions, forces
N 1.316 -1.660 -1.202 0.8 -0.8 1.9
C 1.132 -0.434 -1.976 39.0 13.2 65.9
C 0.386 0.596 -1.142 1.2 0.0 1.9
C 1.086 1.082 0.126 -0.2 0.0 -0.2
C -0.060 1.584 1.014 0.0 0.3 0.6
C -1.183 0.565 0.779 0.6 -0.7 -0.3
B -1.286 -0.692 1.774 0.2 0.3 -0.3
O -1.944 -1.806 1.386 -0.1 0.3 -0.1
O -0.777 -0.676 3.033 -0.1 0.0 0.2
C -0.933 0.052 -0.618 -0.4 0.1 -0.1
O -1.643 -0.738 -1.210 0.4 0.2 0.1
H 2.049 -2.226 -1.602 0.2 -0.4 -0.1
H 0.470 -2.213 -1.229 -0.2 -0.2 -0.2
H 0.631 -0.580 -2.837 -41.4 -12.9 -70.5
H 2.114 -0.035 -2.230 0.8 0.4 1.6
H 0.129 1.457 -1.770 -0.2 0.4 -0.3
H 1.833 1.848 -0.074 -0.2 -0.1 0.2
H 1.581 0.229 0.595 -0.1 0.3 -0.3
H -0.376 2.576 0.687 0.1 0.0 0.1
H 0.240 1.680 2.058 0.0 0.0 -0.2
H -2.182 1.009 0.804 -0.3 0.2 0.0
H -2.216 -1.741 0.462 0.1 -0.1 0.3
H -0.323 0.139 3.244 -0.1 -0.2 0.0

## O=C(CBr)C(=O)Cc1ccc(C(F)(F)F)cc1

25
positions, forces
O 0.094 2.466 -2.100 -0.1 0.3 0.9
C 0.133 2.678 -0.910 0.0 -0.3 -0.9
C -0.944 3.409 -0.162 -0.2 0.1 -0.4
Br -1.865 2.058 0.889 -0.1 0.0 0.0
C 1.344 2.218 -0.085 -0.1 -0.3 -0.1
O 1.680 2.868 0.876 0.2 0.1 0.0
C 2.030 0.960 -0.557 0.0 0.0 0.0
C 1.115 -0.203 -0.251 0.9 0.8 0.4
C 0.264 -0.719 -1.224 -0.6 -1.0 1.0
C -0.627 -1.739 -0.910 -0.2 -0.2 0.2
C -0.667 -2.243 0.384 0.8 1.4 -3.1
C -1.660 -3.308 0.740 0.4 0.5 0.1
F -1.957 -4.085 -0.306 -0.2 -0.3 -0.4
F -2.815 -2.780 1.172 -0.4 0.1 0.2
F -1.211 -4.105 1.715 0.4 0.2 0.4
C 0.178 -1.734 1.365 3.8 54.3 -138.6
C 1.063 -0.715 1.045 -0.5 0.7 -3.2
H -0.536 4.126 0.541 0.0 0.1 0.2
H -1.661 3.847 -0.846 0.2 -0.1 0.2
H 2.205 1.030 -1.629 0.0 0.0 0.1
H 2.976 0.872 -0.028 -0.2 0.2 -0.1
H 0.289 -0.316 -2.226 0.1 0.4 -0.6
H -1.283 -2.141 -1.668 0.0 0.0 -0.2
H 0.148 -2.085 2.248 -4.6 -57.0 143.6
H 1.714 -0.309 1.807 0.1 -0.1 0.4

## OB(O)c1cccc(/C=C/c2ccc(Cl)cc2)c1

30
positions, forces
O -3.252 1.441 2.579 0.1 -0.3 0.1
B -3.377 0.102 2.836 -0.4 0.5 0.2
O -4.323 -0.430 3.667 0.2 0.3 0.0
C -2.383 -0.874 2.138 0.1 -0.3 -0.1
C -2.441 -2.253 2.381 -0.8 -0.2 0.5
C -1.552 -3.116 1.758 0.5 0.7 -0.4
C -0.594 -2.612 0.885 -0.3 0.4 0.0
C -0.510 -1.242 0.616 -0.7 -0.2 0.5
C 0.514 -0.772 -0.318 -0.1 -0.3 0.1
C 0.724 0.499 -0.696 -0.1 0.4 0.2
C 1.750 0.959 -1.632 0.0 1.0 0.3
C 2.585 0.090 -2.346 1.4 -1.8 -1.3
C 3.549 0.575 -3.214 35.9 -38.4 -30.6
C 3.693 1.948 -3.381 2.0 -1.5 -2.0
Cl 4.901 2.550 -4.465 -0.2 0.5 0.1
C 2.879 2.835 -2.695 -0.3 -0.5 0.2
C 1.915 2.334 -1.829 0.0 0.0 0.1
C -1.417 -0.389 1.257 0.9 -0.1 -0.5
H -3.878 2.006 3.031 -0.1 -0.1 -0.1
H -4.913 0.204 4.076 0.1 -0.2 0.0
H -3.189 -2.639 3.060 0.4 0.1 -0.2
H -1.600 -4.178 1.949 0.0 -0.5 0.1
H 0.099 -3.286 0.398 0.1 -0.2 0.0
H 1.148 -1.553 -0.723 0.1 -0.2 -0.1
H 0.100 1.283 -0.281 0.3 -0.1 -0.3
H 2.481 -0.979 -2.233 -0.2 -0.2 0.1
H 4.254 -0.170 -3.819 -38.7 41.3 33.2
H 2.999 3.899 -2.837 0.1 0.0 0.0
H 1.280 3.025 -1.289 0.0 -0.2 -0.1
H -1.377 0.676 1.074 -0.1 0.2 0.0

## CO/C=N/CCF

15
positions, forces
C -2.465 0.096 -0.965 -51.7 -17.6 -13.6
O -1.695 -1.105 -0.905 -3.1 0.8 -0.6
C -0.410 -0.937 -0.586 0.7 -0.3 0.3
N 0.119 0.189 -0.366 -0.4 0.4 -0.2
C 1.519 0.172 0.000 0.6 0.3 0.0
C 1.691 0.548 1.450 0.2 -0.2 -0.5
F 1.163 -0.453 2.254 0.0 -0.2 0.2
H -3.572 -0.246 -1.245 58.5 18.3 14.7
H -2.447 0.604 -0.004 -2.0 -0.8 0.2
H -2.062 0.766 -1.722 -2.1 -1.0 -0.8
H 0.109 -1.894 -0.546 -0.2 0.1 -0.2
H 2.050 0.912 -0.602 -0.1 -0.3 0.2
H 1.990 -0.803 -0.169 -0.2 0.1 0.1
H 1.160 1.470 1.678 -0.3 0.3 0.0
H 2.746 0.651 1.702 0.1 0.1 0.0